Bonds broken and formed, computed (isolated molecules, 298.15 K, bond dissociation enthalpies in kcal/mol, from a machine-learned potential, ±0.5 kcal/mol):

COCCN(C)C=O + chlorine (ClCl) → COCCl + CN(C=O)CCl; broken C-C in COCCN(C)C=O 80.5, Cl-Cl in chlorine (ClCl) 57.8; formed C-Cl in COCCl 83.4, C-Cl in CN(C=O)CCl 78.2; ΔH 138.3 - 161.6 = -23.3 kcal/mol